Calculated bond lengths and angles (gas phase, atoms numbered as in the SMILES, hydrogens last)

**CN(CC(=O)[C@@H]1OCCCC[C@@H]2NCCC[C@H]21)c1nnco1**

bond: length (Å)
C1-N2: 1.455
N2-C3: 1.444
C3-C4: 1.525
C4=O5: 1.209
C4-C6: 1.522
C6-O7: 1.425
O7-C8: 1.421
C8-C9: 1.522
C9-C10: 1.529
C10-C11: 1.537
C11-C12: 1.530
C12-N13: 1.463
N13-C14: 1.461
C14-C15: 1.522
C15-C16: 1.524
C16-C17: 1.533
N2-C18: 1.354
C18:N19: 1.299
N19:N20: 1.405
N20:C21: 1.279
C21:O22: 1.367
C17-C6: 1.542
O22:C18: 1.353
C17-C12: 1.544

angle: value (degrees)
C1-N2-C3: 117.4
C1-N2-C18: 118.9
C3-N2-C18: 115.1
N2-C3-C4: 113.1
C3-C4-O5: 121.7
C3-C4-C6: 116.9
O5-C4-C6: 121.4
C4-C6-O7: 106.6
C4-C6-C17: 112.1
O7-C6-C17: 111.4
C6-O7-C8: 117.3
O7-C8-C9: 112.3
C8-C9-C10: 114.2
C9-C10-C11: 113.5

**O/N=C(/F)n1nnc2ccc(/C(=C/Cl)Oc3ccns3)c(F)c21**

bond: length (Å)
O1-N2: 1.388
N2=C3: 1.265
C3-F4: 1.315
C3-N5: 1.396
N5:N6: 1.384
N6:N7: 1.277
N7:C8: 1.383
C8:C9: 1.399
C9:C10: 1.377
C10:C11: 1.420
C11-C12: 1.475
C12=C13: 1.337
C13-Cl14: 1.709
C12-O15: 1.378
O15-C16: 1.353
C16:C17: 1.369
C17:C18: 1.414
C18:N19: 1.321
N19:S20: 1.652
C11:C21: 1.382
C21-F22: 1.332
C21:C23: 1.390
C23:N5: 1.364
C23:C8: 1.391
S20:C16: 1.711

angle: value (degrees)
O1-N2-C3: 111.2
N2-C3-F4: 118.8
N2-C3-N5: 127.3
F4-C3-N5: 113.9
C3-N5-N6: 120.1
C3-N5-C23: 128.7
N6-N5-C23: 109.1
N5-N6-N7: 108.9
N6-N7-C8: 109.2
N7-C8-C9: 130.6
N7-C8-C23: 108.1
C9-C8-C23: 121.2
C8-C9-C10: 116.9
C9-C10-C11: 122.5

**O/N=C(/F)n1nnc2ccc(/C(=C\Cl)Oc3ccns3)c(F)c21**

bond: length (Å)
O1-N2: 1.388
N2=C3: 1.265
C3-F4: 1.315
C3-N5: 1.396
N5:N6: 1.384
N6:N7: 1.277
N7:C8: 1.383
C8:C9: 1.399
C9:C10: 1.377
C10:C11: 1.420
C11-C12: 1.473
C12=C13: 1.337
C13-Cl14: 1.713
C12-O15: 1.390
O15-C16: 1.353
C16:C17: 1.369
C17:C18: 1.414
C18:N19: 1.321
N19:S20: 1.651
C11:C21: 1.382
C21-F22: 1.332
C21:C23: 1.390
C23:N5: 1.364
C23:C8: 1.391
S20:C16: 1.712

angle: value (degrees)
O1-N2-C3: 111.1
N2-C3-F4: 118.8
N2-C3-N5: 127.2
F4-C3-N5: 114.0
C3-N5-N6: 119.8
C3-N5-C23: 128.6
N6-N5-C23: 109.1
N5-N6-N7: 108.9
N6-N7-C8: 109.2
N7-C8-C9: 130.6
N7-C8-C23: 108.1
C9-C8-C23: 121.2
C8-C9-C10: 117.0
C9-C10-C11: 122.4